A distorted molecule, calculated positions (Å) and forces (kJ/mol/Å, ±0.9). Atoms in the order of the SMILES, hydrogens last

CC(C)(C)CC(=N)C1CC1:

Energy above the relaxed shape: 159.7 kJ/mol

| atom | x (Å) | y (Å) | z (Å) | Fx (kJ/mol/Å) | Fy (kJ/mol/Å) | Fz (kJ/mol/Å) |
| --- | --- | --- | --- | --- | --- | --- |
| C1 | 1.825 | 1.147 | 0.565 | -27.9 | 262.5 | -174.4 |
| C2 | 1.350 | 0.235 | -0.522 | -197.4 | 253.5 | -104.4 |
| C3 | 1.328 | -1.149 | -0.052 | 489.8 | -71.9 | -185.8 |
| C4 | 2.200 | 0.471 | -1.750 | 134.1 | -537.7 | -20.2 |
| C5 | -0.164 | 0.711 | -0.998 | 135.6 | -348.2 | 321.8 |
| C6 | -1.175 | 0.546 | 0.122 | 97.2 | -127.6 | -128.0 |
| N7 | -1.449 | 1.493 | 0.896 | -164.0 | -65.5 | 170.1 |
| C8 | -1.825 | -0.841 | 0.284 | 3.6 | 331.7 | 162.9 |
| C9 | -3.245 | -0.728 | 0.751 | 108.7 | -497.3 | -5.1 |
| C10 | -2.136 | -1.279 | 1.703 | -88.9 | 57.0 | -160.4 |
| H11 | 1.182 | 1.117 | 1.391 | -45.4 | -24.8 | 152.1 |
| H12 | 1.846 | 2.242 | 0.237 | -42.1 | -117.1 | 9.9 |
| H13 | 2.848 | 1.007 | 0.738 | 134.7 | -75.4 | 90.4 |
| H14 | 0.845 | -1.314 | 0.808 | -196.4 | -45.6 | 297.8 |
| H15 | 2.452 | -1.468 | 0.138 | -192.5 | 48.3 | -23.3 |
| H16 | 1.012 | -1.783 | -0.827 | -66.8 | -107.2 | -88.3 |
| H17 | 2.158 | 1.399 | -2.132 | -25.6 | 329.4 | -103.8 |
| H18 | 3.292 | 0.210 | -1.532 | -125.8 | 38.0 | -22.0 |
| H19 | 1.893 | -0.258 | -2.605 | 43.0 | 108.8 | 129.6 |
| H20 | -0.384 | 0.031 | -1.761 | -48.9 | -58.3 | -157.2 |
| H21 | -0.096 | 1.682 | -1.250 | 13.1 | 307.2 | -121.6 |
| H22 | -1.003 | 2.348 | 0.705 | 80.7 | 105.1 | -54.5 |
| H23 | -1.535 | -1.552 | -0.410 | 29.4 | -118.5 | -114.2 |
| H24 | -3.678 | 0.176 | 0.924 | -73.6 | 228.0 | 52.9 |
| H25 | -3.894 | -1.544 | 0.396 | 13.6 | 70.6 | 5.5 |
| H26 | -1.898 | -0.602 | 2.468 | 58.2 | 71.1 | 75.9 |
| H27 | -2.003 | -2.323 | 1.925 | -46.2 | -16.0 | -5.8 |